**Conformers (computed, gas phase, atoms numbered as in the SMILES, hydrogens last, ±0.1 kcal/mol)**

**FC(F)(F)Oc1cccc(NCc2cncc3ncnnc23)c1**

conformer	shape	relative energy (kcal/mol)
1	F1-C2-O5-C6 -64°; C2-O5-C6-C7 -99°; C9-C10-N11-C12 149°; C10-N11-C12-C13 -56°; N11-C12-C13-C14 121°	0.00
2	F1-C2-O5-C6 -60°; C2-O5-C6-C7 -3°; C9-C10-N11-C12 -35°; C10-N11-C12-C13 -56°; N11-C12-C13-C14 121°	0.97
3	F1-C2-O5-C6 -72°; C2-O5-C6-C7 -158°; C9-C10-N11-C12 158°; C10-N11-C12-C13 -56°; N11-C12-C13-C14 -52°	1.85
4	F1-C2-O5-C6 -62°; C2-O5-C6-C7 3°; C9-C10-N11-C12 -164°; C10-N11-C12-C13 -86°; N11-C12-C13-C14 -4°	2.03
5	F1-C2-O5-C6 -60°; C2-O5-C6-C7 178°; C9-C10-N11-C12 -171°; C10-N11-C12-C13 -78°; N11-C12-C13-C14 -44°	2.23

**C=C[C@H](S/C=C/NC(C)=O)C(C)C**

conformer	shape	relative energy (kcal/mol)
1	C1-C2-C3-S4 -110°; C2-C3-S4-C5 63°; C3-S4-C5-C6 124°; C5-C6-N7-C8 178°; C6-N7-C8-C9 178°	0.00
2	C1-C2-C3-S4 -108°; C2-C3-S4-C5 69°; C3-S4-C5-C6 -103°; C5-C6-N7-C8 -177°; C6-N7-C8-C9 -180°	0.50
3	C1-C2-C3-S4 -114°; C2-C3-S4-C5 65°; C3-S4-C5-C6 123°; C5-C6-N7-C8 178°; C6-N7-C8-C9 179°	0.81
4	C1-C2-C3-S4 -110°; C2-C3-S4-C5 60°; C3-S4-C5-C6 118°; C5-C6-N7-C8 178°; C6-N7-C8-C9 1°	0.90
5	C1-C2-C3-S4 -105°; C2-C3-S4-C5 70°; C3-S4-C5-C6 -118°; C5-C6-N7-C8 -5°; C6-N7-C8-C9 -179°	1.55

**C=C[C@H]1CCCCC[C@H](B(O)OC)C1**

conformer	shape	relative energy (kcal/mol)
1	C1-C2-C3-C4 133°; C8-C9-B10-O11 -165°; C9-B10-O11-H30 1°; C9-B10-O12-C13 178°	0.00
2	C1-C2-C3-C4 120°; C8-C9-B10-O11 -175°; C9-B10-O11-H30 2°; C9-B10-O12-C13 180°	0.21
3	C1-C2-C3-C4 112°; C8-C9-B10-O11 -46°; C9-B10-O11-H30 3°; C9-B10-O12-C13 176°	1.53
4	C1-C2-C3-C4 1°; C8-C9-B10-O11 -156°; C9-B10-O11-H30 -177°; C9-B10-O12-C13 178°	2.43
5	C1-C2-C3-C4 -12°; C8-C9-B10-O11 160°; C9-B10-O11-H30 -3°; C9-B10-O12-C13 -177°	2.95

**COC/C(C)=C/c1ccncc1**

conformer	shape	relative energy (kcal/mol)
1	C1-O2-C3-C4 -68°; O2-C3-C4-C5 -55°; C4-C6-C7-C8 40°	0.00
2	C1-O2-C3-C4 -179°; O2-C3-C4-C5 -177°; C4-C6-C7-C8 39°	0.19
3	C1-O2-C3-C4 -177°; O2-C3-C4-C5 55°; C4-C6-C7-C8 -40°	0.35
4	C1-O2-C3-C4 -83°; O2-C3-C4-C5 169°; C4-C6-C7-C8 44°	0.91
5	C1-O2-C3-C4 180°; O2-C3-C4-C5 180°; C4-C6-C7-C8 -90°	1.69

**COC/C(C)=C\c1ccncc1**

conformer	shape	relative energy (kcal/mol)
1	C1-O2-C3-C4 178°; O2-C3-C4-C5 -81°; C4-C6-C7-C8 143°	0.00
2	C1-O2-C3-C4 -71°; O2-C3-C4-C5 -46°; C4-C6-C7-C8 -137°	0.58
3	C1-O2-C3-C4 62°; O2-C3-C4-C5 -103°; C4-C6-C7-C8 152°	1.43

**O=C(NNc1ccccc1Nc1ccccc1)Nc1nnco1**

conformer	shape	relative energy (kcal/mol)
1	O1-C2-N3-N4 -6°; C2-N3-N4-C5 -57°; N3-N4-C5-C6 129°; C9-C10-N11-C12 -78°; C10-N11-C12-C13 6°; hydrogen bond N3-H···N20 1.96 Å	0.00
2	O1-C2-N3-N4 -3°; C2-N3-N4-C5 -71°; N3-N4-C5-C6 -20°; C9-C10-N11-C12 107°; C10-N11-C12-C13 -170°; hydrogen bond N3-H···N20 1.99 Å	0.94
3	O1-C2-N3-N4 162°; C2-N3-N4-C5 -97°; N3-N4-C5-C6 28°; C9-C10-N11-C12 -107°; C10-N11-C12-C13 -6°	3.97
4	O1-C2-N3-N4 -6°; C2-N3-N4-C5 97°; N3-N4-C5-C6 -15°; C9-C10-N11-C12 30°; C10-N11-C12-C13 31°; hydrogen bond N3-H···N20 2.00 Å	4.17
5	O1-C2-N3-N4 161°; C2-N3-N4-C5 -94°; N3-N4-C5-C6 22°; C9-C10-N11-C12 -117°; C10-N11-C12-C13 -155°	4.61